**Geometry, computed (gas phase, Å, at the energy minimum)**

27
C10H14N2O
H -0.9966 0.4390 0.3053
H 2.0364 2.4094 0.5766
C 1.1489 0.6068 0.4415
C -0.9434 2.7822 -0.7832
H 0.3080 3.8181 0.5600
C -0.0941 -1.4683 0.6459
H -1.3386 -3.1147 1.1739
H -0.9645 2.3804 -2.7746
O -2.1094 3.0997 -0.6475
C -1.4100 -2.1947 0.5925
H -1.0677 -3.1577 -1.3174
H 3.2841 0.4303 0.6282
C -1.8167 -2.5245 -0.8428
C 0.0111 2.7815 0.4055
H -1.9074 -1.6138 -1.4342
N -0.3770 2.4549 -1.9653
H 0.5584 2.0904 -1.9723
H 3.2345 -2.0064 0.9891
C 1.0978 -2.1585 0.8385
H -0.5697 2.4696 1.2764
H 1.0802 -3.2284 0.9970
N 1.2038 1.9874 0.2022
H -2.7732 -3.0449 -0.8691
C 2.3405 -0.1006 0.6333
C 2.3088 -1.4704 0.8329
C -0.0611 -0.0859 0.4505
H -2.1830 -1.5809 1.0571
SMILES: CCc1cccc(NCC(N)=O)c1

28
C10H16N2
C 0.4463 -0.7829 -0.2680
H -1.9190 0.1131 -0.5711
C -0.0719 0.4425 0.1756
H 1.4155 -3.1882 -0.6806
H 2.6297 -1.8073 -2.3874
C 1.9370 0.7508 1.4774
C 0.6897 1.2092 1.0609
H 2.7863 -3.0509 0.4050
C 1.6872 -1.2420 0.1483
H -4.3456 0.5234 0.8407
H 3.5550 -3.2514 -1.9613
C 2.2390 -2.5359 -0.3863
C 2.4395 -0.4620 1.0320
C -3.4210 2.0256 -0.1975
H -0.1421 -1.3814 -0.9551
H -4.9785 0.7628 -0.6358
H -1.5161 2.8538 0.3056
H 0.3180 2.1541 1.4286
C -2.0334 1.8978 0.4009
N -4.1104 0.7373 -0.1201
H -3.3272 2.2906 -1.2503
H 3.4067 -0.8109 1.3694
H 4.0061 -1.6775 -1.2989
C 3.1639 -2.3082 -1.5809
H -2.1143 1.6785 1.4762
H 2.5141 1.3513 2.1676
H -3.9495 2.8393 0.3083
N -1.3048 0.8685 -0.3033
SMILES: CCc1cccc(NCCN)c1

23
C9H12FN
C 0.9198 -1.1489 0.1210
H -1.2021 2.0830 1.2332
H 2.7259 -2.0246 -0.2389
C -1.6801 2.4384 -0.8372
C -1.0747 0.2287 0.1856
H -1.7785 -2.8796 -0.9706
C -1.7158 1.5695 0.4193
C -1.8214 -0.8389 -0.3051
C 0.2965 0.0694 0.3864
H -2.7501 1.4250 0.7349
H 0.6389 -3.1608 -0.5761
H 2.6633 0.1218 1.7379
H -2.2086 1.9491 -1.6547
N 2.2840 -1.3584 0.3696
C 0.1612 -2.2104 -0.3775
C -1.1987 -2.0499 -0.5908
C 3.1135 -0.3474 0.8665
H -0.6525 2.6054 -1.1580
F 3.3444 0.6884 -0.0562
H -2.8846 -0.7216 -0.4671
H -2.1458 3.4067 -0.6581
H 4.0873 -0.7616 1.1107
H 0.8778 0.9165 0.7251
SMILES: CCc1cccc(NCF)c1

24
C9H13NS
C -1.4185 -1.8044 -1.0798
H 1.2296 0.3917 0.6504
H -2.4534 -1.7630 0.8056
H 1.6494 -0.2831 -2.9092
H -2.4920 1.1391 1.8669
C 0.6668 -0.5939 -1.1842
C -1.5837 -1.4348 0.2523
H 3.4697 0.9487 -2.1557
C -0.3084 -1.3891 -1.7958
H -2.1617 -2.4221 -1.5648
H -0.1822 -1.6852 -2.8292
C -0.6268 -0.6386 0.8732
C -1.5130 1.1922 2.3419
S 1.7896 2.5385 -1.7091
C -0.8169 -0.1669 2.2892
H 0.1527 -0.1001 2.7851
H 0.7749 2.2921 -0.8717
H -1.4063 -0.9019 2.8386
H 2.9213 0.7776 -0.4976
H -1.6475 1.5270 3.3698
H -0.9274 1.9442 1.8131
C 0.4918 -0.2221 0.1497
N 1.8049 -0.2388 -1.9147
C 2.5872 0.8929 -1.5240
SMILES: CCc1cccc(NCS)c1

27
C10H15NS
H 0.9095 3.1596 -0.1692
C -0.9074 1.2958 -1.1004
C -0.2690 -0.9365 -0.3787
C -0.0745 -1.5246 1.9971
C -0.3824 -1.3788 -1.7030
H -1.5459 2.8297 0.2373
C -0.7550 -0.4964 -2.7021
H -0.8446 -0.8534 -3.7188
C 0.1622 3.5547 -0.8567
H 0.5773 3.5044 -1.8627
C -0.5405 0.4025 -0.0916
H -0.0874 -2.7969 0.3912
C -1.0164 0.8404 -2.4096
H 2.5753 -1.8936 3.2414
H -1.1245 -1.3126 2.2286
H -1.8701 3.1644 -1.4537
S 0.3957 -2.8980 3.0517
H 2.6048 -3.6601 3.3873
H -0.4725 0.7683 0.9242
H -1.3088 1.5238 -3.1956
H 0.5151 -0.6507 2.2748
N 0.1469 -1.8388 0.6025
C -1.1313 2.7462 -0.7687
H -0.0113 4.6015 -0.6091
H 2.4445 -2.9125 1.7852
H -0.1729 -2.4148 -1.9369
C 2.1833 -2.8236 2.8358
SMILES: CCc1cccc(NCSC)c1

27
C10H14N2O
H 3.4297 -1.2562 0.1582
H 3.4599 -2.0091 -1.4398
H 1.3988 -2.5478 -2.5487
O -4.4191 2.1562 1.3918
N -0.4616 -0.9846 0.4428
H -1.3661 4.2071 0.1314
C 0.0757 2.6280 -0.1470
H 0.7834 -2.4998 1.0574
H 0.8620 3.2864 -0.4885
C -1.1674 3.1455 0.1951
H -2.7302 0.2610 1.0510
C -1.9297 0.9063 0.7111
C 0.8954 -2.5473 -1.5841
C 2.9391 -1.9865 -0.4847
H -3.5864 3.9136 0.8754
H -1.1639 -1.4827 0.9602
C -2.1669 2.2735 0.6221
H 1.2755 0.8613 -0.3770
C -0.6816 0.3857 0.3705
H 3.0355 -2.9794 -0.0177
H 1.4838 -0.8764 1.2271
H -0.1386 -2.2463 -1.7278
C 0.8711 -1.5119 0.5784
C 0.3220 1.2632 -0.0679
N 1.5559 -1.6058 -0.6982
C -3.4890 2.8190 0.9904
H 0.9128 -3.5729 -1.1814
SMILES: CN(C)CNc1cccc(C=O)c1